## Calculated bond lengths and angles (gas phase, atoms numbered as in the SMILES, hydrogens last)

### CC[C@H](O)CCOC(=O)[C@@]1(Br)CNCCC[C@H]1N(C)C

bond: length (Å)
C1-C2: 1.521
C2-C3: 1.517
C3-O4: 1.417
C3-C5: 1.525
C5-C6: 1.513
C6-O7: 1.447
O7-C8: 1.339
C8=O9: 1.205
C8-C10: 1.524
C10-Br11: 1.959
C10-C12: 1.539
C12-N13: 1.450
N13-C14: 1.456
C14-C15: 1.519
C15-C16: 1.529
C16-C17: 1.541
C17-N18: 1.453
N18-C19: 1.450
N18-C20: 1.450
C17-C10: 1.576

angle: value (degrees)
C1-C2-C3: 112.6
C2-C3-O4: 107.8
C2-C3-C5: 111.0
O4-C3-C5: 110.9
C3-C5-C6: 114.4
C5-C6-O7: 111.0
C6-O7-C8: 117.2
O7-C8-O9: 124.2
O7-C8-C10: 109.6
O9-C8-C10: 126.2
C8-C10-Br11: 107.6
C8-C10-C12: 109.8
C8-C10-C17: 111.7
Br11-C10-C12: 105.9

### CC[C@H](O)Cc1cnc(F)c2c(O)cc(CO)nc12

bond: length (Å)
C1-C2: 1.523
C2-C3: 1.521
C3-O4: 1.425
C3-C5: 1.523
C5-C6: 1.497
C6:C7: 1.370
C7:N8: 1.363
N8:C9: 1.281
C9-F10: 1.356
C9:C11: 1.412
C11:C12: 1.424
C12-O13: 1.341
C12:C14: 1.372
C14:C15: 1.405
C15-C16: 1.509
C16-O17: 1.401
C15:N18: 1.316
N18:C19: 1.358
C19:C6: 1.424
C19:C11: 1.414

angle: value (degrees)
C1-C2-C3: 113.2
C2-C3-O4: 111.4
C2-C3-C5: 112.5
O4-C3-C5: 105.3
C3-C5-C6: 112.4
C5-C6-C7: 122.0
C5-C6-C19: 120.2
C7-C6-C19: 117.8
C6-C7-N8: 124.3
C7-N8-C9: 116.7
N8-C9-F10: 116.1
N8-C9-C11: 126.9
F10-C9-C11: 117.0
C9-C11-C12: 126.1

### CC[C@H](O)Cc1nccnn1

bond: length (Å)
C1-C2: 1.522
C2-C3: 1.518
C3-O4: 1.416
C3-C5: 1.524
C5-C6: 1.500
C6:N7: 1.347
N7:C8: 1.318
C8:C9: 1.396
C9:N10: 1.323
N10:N11: 1.334
N11:C6: 1.333

angle: value (degrees)
C1-C2-C3: 114.0
C2-C3-O4: 106.7
C2-C3-C5: 111.8
O4-C3-C5: 111.1
C3-C5-C6: 115.0
C5-C6-N7: 116.9
C5-C6-N11: 118.1
N7-C6-N11: 125.0
C6-N7-C8: 115.2
N7-C8-C9: 121.0
C8-C9-N10: 121.4
C9-N10-N11: 118.0
N10-N11-C6: 119.5

### CC[C@H](O)Cc1ncn[nH]1

bond: length (Å)
C1-C2: 1.521
C2-C3: 1.516
C3-O4: 1.413
C3-C5: 1.529
C5-C6: 1.490
C6:N7: 1.324
N7:C8: 1.361
C8:N9: 1.317
N9:N10: 1.355
N10:C6: 1.343

angle: value (degrees)
C1-C2-C3: 112.4
C2-C3-O4: 107.9
C2-C3-C5: 111.1
O4-C3-C5: 110.7
C3-C5-C6: 111.7
C5-C6-N7: 126.1
C5-C6-N10: 125.1
N7-C6-N10: 108.9
C6-N7-C8: 103.3
N7-C8-N9: 115.0
C8-N9-N10: 101.7
N9-N10-C6: 111.1

### CC[C@H](O)O/C(C)=C/c1cnc[nH]1

bond: length (Å)
C1-C2: 1.521
C2-C3: 1.513
C3-O4: 1.401
C3-O5: 1.412
O5-C6: 1.371
C6-C7: 1.491
C6=C8: 1.343
C8-C9: 1.453
C9:C10: 1.376
C10:N11: 1.376
N11:C12: 1.310
C12:N13: 1.359
N13:C9: 1.380

angle: value (degrees)
C1-C2-C3: 112.9
C2-C3-O4: 112.4
C2-C3-O5: 106.7
O4-C3-O5: 111.8
C3-O5-C6: 118.8
O5-C6-C7: 109.9
O5-C6-C8: 123.8
C7-C6-C8: 126.3
C6-C8-C9: 124.7
C8-C9-C10: 135.3
C8-C9-N13: 120.6
C10-C9-N13: 104.1
C9-C10-N11: 111.2
C10-N11-C12: 105.1

### CC[C@H](O)c1nccnc1N(C)C

bond: length (Å)
C1-C2: 1.520
C2-C3: 1.530
C3-O4: 1.410
C3-C5: 1.515
C5:N6: 1.322
N6:C7: 1.341
C7:C8: 1.378
C8:N9: 1.341
N9:C10: 1.326
C10-N11: 1.401
N11-C12: 1.461
N11-C13: 1.455
C10:C5: 1.418

angle: value (degrees)
C1-C2-C3: 111.5
C2-C3-O4: 111.2
C2-C3-C5: 108.9
O4-C3-C5: 110.4
C3-C5-N6: 115.2
C3-C5-C10: 123.9
N6-C5-C10: 120.5
C5-N6-C7: 118.1
N6-C7-C8: 120.8
C7-C8-N9: 121.9
C8-N9-C10: 117.3
N9-C10-N11: 119.0
N9-C10-C5: 121.0
N11-C10-C5: 120.0